Stick-man of single atoms of H and N, H10N8, calculated:

Start (Å):
N (0.55, 0.83, -0.06); H (-0.46, 0.91, -0.00); H (-1.07, 0.12, -0.02); H (-0.49, -0.92, -0.11); H (0.52, -0.88, -0.16); N (0.14, -2.14, 0.05); H (-0.01, -3.14, 0.04); N (0.10, -4.10, -0.05); N (-2.47, -1.52, 0.04); H (-1.42, -1.68, 0.01); N (1.49, -1.65, -0.02); N (2.41, -1.26, 0.09); H (-1.68, -6.84, -0.05); H (-1.22, -6.00, 0.14); N (-0.80, -5.30, -0.02); H (0.72, -5.11, 0.03); N (1.24, -6.05, -0.04); H (1.73, -6.81, -0.04)

Relaxed: HN3, H3N, H2N, H2, N2 (nitrogen) and 2 other small pieces
Energy released: 2704 kJ/mol, ±2%